Computed geometry (isolated molecules, Å, at the energy minimum)

24
C10H8F3NO2
C 1.9644 -1.3000 -1.9437
C -0.2378 2.7103 0.2281
O -2.5817 0.1618 -0.7638
H -1.7580 -2.2307 -0.5908
F 0.0070 2.0322 -0.8998
N 2.9440 -1.2539 -1.0371
C 1.2635 -1.4610 0.6701
C 0.2524 -1.5159 -0.2826
C 0.6193 -1.4256 -1.6220
C -1.4873 2.2094 0.9127
C 2.5809 -1.3334 0.2443
H 2.2719 -1.2321 -2.9791
H 3.3834 -1.2923 0.9694
O -1.0126 0.2853 2.2612
F -0.3532 3.9999 -0.0917
H 1.0324 -1.5105 1.7251
C -1.2029 -1.6107 0.1089
H -1.2923 -2.0105 1.1174
C -1.3746 0.7282 1.1983
H -1.5998 2.7480 1.8492
H -0.1277 -1.4511 -2.4040
F 0.8365 2.5810 1.0094
C -1.8015 -0.2272 0.0724
H -2.3264 2.3988 0.2480

Structure: O=C(Cc1ccncc1)C(=O)CC(F)(F)F

31
C13H15NO2
H -0.4255 0.9612 -2.2139
H 2.0594 2.0196 -2.5811
H 0.6548 -1.9351 2.0985
C 1.2768 0.9525 -0.8481
C 0.8468 2.2279 -0.1307
H -0.6074 -0.1683 3.6109
H 1.2518 -0.0074 -3.7962
C -0.4911 -2.9298 0.5784
H -0.3064 -0.5938 -1.3644
C -0.2547 1.9034 0.8309
C 2.2248 1.0759 -2.0603
H -3.3702 -2.0797 -0.6415
C -0.2560 -1.9305 1.5139
C -2.4885 -2.0212 -0.0165
O -1.4167 2.2122 0.6820
H 0.2342 -3.7198 0.4323
C -1.2047 -0.9246 1.6826
C 0.2630 0.2392 -1.7722
H -1.8600 0.7950 2.7780
C -2.3437 -0.9747 0.8877
C -0.9542 0.2060 2.6502
H 1.6893 0.2407 -0.1301
H 3.2904 0.9437 -1.8873
H 1.6939 2.6447 0.4158
H -3.1004 -0.2061 0.9595
H 0.4691 2.9584 -0.8451
O 1.2603 1.1356 2.5082
C 0.1345 1.0792 2.0707
H 1.8805 -1.0409 -2.5006
C 1.4364 -0.0730 -2.7272
N -1.5863 -2.9904 -0.1846

Structure: O=C(Cc1ccncc1)C(=O)CC1CCC1

25
C9H12O4
H -0.6149 1.6990 1.9700
C 2.4440 1.6846 -0.7893
C -1.9496 -1.8614 -1.2455
C -1.1720 -0.1605 1.1660
H -3.0473 -2.0520 -2.7394
C -1.6902 -2.4538 0.1124
H 1.2786 -0.1972 -1.3153
C 1.6194 0.4152 -0.4846
O -2.3623 0.0650 1.1274
H 2.1769 2.1069 -1.7567
C -0.7085 -1.5934 0.8722
C -0.1217 0.8584 1.4830
C 0.5791 1.3246 0.2100
H 2.1235 -0.2158 0.2476
H 0.6166 0.4230 2.1578
O 0.3514 -2.0002 1.2826
H 1.4073 3.4349 0.2323
C 1.6860 2.3906 0.3557
O -1.3188 -0.9574 -1.7288
H -0.1625 1.6557 -0.5192
O -2.9595 -2.4783 -1.8771
H -2.6341 -2.5188 0.6516
H -1.2774 -3.4542 -0.0015
H 3.5264 1.6175 -0.7157
H 2.2095 2.2676 1.3045

Structure: O=C(O)CC(=O)C(=O)CC1CCC1